## Conformers (calculated, gas phase, atoms numbered as in the SMILES, hydrogens last, from a machine-learned potential, ±0.4 kJ/mol)

### CS[C@H](C)[Si@@](CN(C)C)(C[P@](C)CC(N)=O)c1cncnc1

{"conformer": "1", "shape": "C1-S2-C3-C4 -66°; S2-C3-Si5-C6 -170°; C3-Si5-C6-N7 54°; Si5-C6-N7-C8 -76°; C3-Si5-C10-P11 97°", "delta_e_kj_per_mol": 0.00}
{"conformer": "2", "shape": "C1-S2-C3-C4 -73°; S2-C3-Si5-C6 176°; C3-Si5-C6-N7 -83°; Si5-C6-N7-C8 147°; C3-Si5-C10-P11 161°", "delta_e_kj_per_mol": 0.65}
{"conformer": "3", "shape": "C1-S2-C3-C4 40°; S2-C3-Si5-C6 171°; C3-Si5-C6-N7 85°; Si5-C6-N7-C8 177°; C3-Si5-C10-P11 175°", "delta_e_kj_per_mol": 2.50}
{"conformer": "4", "shape": "C1-S2-C3-C4 -74°; S2-C3-Si5-C6 -65°; C3-Si5-C6-N7 -64°; Si5-C6-N7-C8 137°; C3-Si5-C10-P11 55°", "delta_e_kj_per_mol": 2.52}
{"conformer": "5", "shape": "C1-S2-C3-C4 39°; S2-C3-Si5-C6 -59°; C3-Si5-C6-N7 -56°; Si5-C6-N7-C8 87°; C3-Si5-C10-P11 -176°", "delta_e_kj_per_mol": 4.39}

### CS[C@H](C)c1cc2nonc2cc1[C@H](C)Oc1nnco1

{"conformer": "1", "shape": "C1-S2-C3-C4 -176°; S2-C3-C5-C6 44°; C12-C13-C14-C15 10°; C13-C14-O16-C17 -151°; C14-O16-C17-N18 2°", "delta_e_kj_per_mol": 0.00}
{"conformer": "2", "shape": "C1-S2-C3-C4 -172°; S2-C3-C5-C6 -123°; C12-C13-C14-C15 75°; C13-C14-O16-C17 -72°; C14-O16-C17-N18 -4°", "delta_e_kj_per_mol": 0.86}
{"conformer": "3", "shape": "C1-S2-C3-C4 -61°; S2-C3-C5-C6 78°; C12-C13-C14-C15 15°; C13-C14-O16-C17 -131°; C14-O16-C17-N18 4°", "delta_e_kj_per_mol": 1.08}
{"conformer": "4", "shape": "C1-S2-C3-C4 -67°; S2-C3-C5-C6 66°; C12-C13-C14-C15 -113°; C13-C14-O16-C17 -76°; C14-O16-C17-N18 -7°", "delta_e_kj_per_mol": 4.59}
{"conformer": "5", "shape": "C1-S2-C3-C4 -177°; S2-C3-C5-C6 43°; C12-C13-C14-C15 -107°; C13-C14-O16-C17 -154°; C14-O16-C17-N18 -1°", "delta_e_kj_per_mol": 6.25}

### CS[C@H](C)c1cc2nonc2cc1[C@@H](C)Oc1nnco1

{"conformer": "1", "shape": "C1-S2-C3-C4 68°; S2-C3-C5-C6 101°; C12-C13-C14-C15 -14°; C13-C14-O16-C17 153°; C14-O16-C17-N18 -4°", "delta_e_kj_per_mol": 0.00}
{"conformer": "2", "shape": "C1-S2-C3-C4 -173°; S2-C3-C5-C6 32°; C12-C13-C14-C15 -93°; C13-C14-O16-C17 159°; C14-O16-C17-N18 -3°", "delta_e_kj_per_mol": 2.78}
{"conformer": "3", "shape": "C1-S2-C3-C4 -176°; S2-C3-C5-C6 -115°; C12-C13-C14-C15 -78°; C13-C14-O16-C17 66°; C14-O16-C17-N18 -3°", "delta_e_kj_per_mol": 3.77}
{"conformer": "4", "shape": "C1-S2-C3-C4 -67°; S2-C3-C5-C6 67°; C12-C13-C14-C15 -100°; C13-C14-O16-C17 158°; C14-O16-C17-N18 -2°", "delta_e_kj_per_mol": 4.99}
{"conformer": "5", "shape": "C1-S2-C3-C4 -169°; S2-C3-C5-C6 -114°; C12-C13-C14-C15 -72°; C13-C14-O16-C17 158°; C14-O16-C17-N18 2°", "delta_e_kj_per_mol": 6.67}

### CS[C@H](C)c1ccncn1

{"conformer": "1", "shape": "C1-S2-C3-C4 -177°; S2-C3-C5-C6 62°", "delta_e_kj_per_mol": 0.00}
{"conformer": "2", "shape": "C1-S2-C3-C4 68°; S2-C3-C5-C6 -77°", "delta_e_kj_per_mol": 2.39}
{"conformer": "3", "shape": "C1-S2-C3-C4 -171°; S2-C3-C5-C6 -101°", "delta_e_kj_per_mol": 4.78}
{"conformer": "4", "shape": "C1-S2-C3-C4 -70°; S2-C3-C5-C6 55°", "delta_e_kj_per_mol": 7.98}

### CS[C@H]([C@@H]1CN[C@H](C(=O)O)OC1)[C@H](F)c1nc[nH]n1

{"conformer": "1", "shape": "C1-S2-C3-C4 -150°; S2-C3-C4-C5 -168°; N6-C7-C8-O9 -36°; C7-C8-O10-H29 177°; S2-C3-C13-F14 -169°; C3 on C4 axial; C8 on C7 equatorial", "delta_e_kj_per_mol": 0.00}
{"conformer": "2", "shape": "C1-S2-C3-C4 -153°; S2-C3-C4-C5 -72°; N6-C7-C8-O9 -95°; C7-C8-O10-H29 -177°; S2-C3-C13-F14 -57°; C3 on C4 axial; C8 on C7 equatorial", "delta_e_kj_per_mol": 2.09}
{"conformer": "3", "shape": "C1-S2-C3-C4 92°; S2-C3-C4-C5 60°; N6-C7-C8-O9 -149°; C7-C8-O10-H29 -9°; S2-C3-C13-F14 -54°; C3 on C4 equatorial; C8 on C7 axial; hydrogen bond O10-H···N6 2.01 Å", "delta_e_kj_per_mol": 7.23}
{"conformer": "4", "shape": "C1-S2-C3-C4 -150°; S2-C3-C4-C5 58°; N6-C7-C8-O9 -28°; C7-C8-O10-H29 177°; S2-C3-C13-F14 -61°; C3 on C4 axial; C8 on C7 equatorial", "delta_e_kj_per_mol": 7.26}
{"conformer": "5", "shape": "C1-S2-C3-C4 -157°; S2-C3-C4-C5 -79°; N6-C7-C8-O9 -134°; C7-C8-O10-H29 177°; S2-C3-C13-F14 -60°; C3 on C4 equatorial; C8 on C7 axial", "delta_e_kj_per_mol": 10.34}

### CS[C@H](/C=N\O)[Si@](C)(CC#N)c1nnc[nH]1

{"conformer": "1", "shape": "C1-S2-C3-C4 -76°; S2-C3-C4-N5 132°; C4-N5-O6-H22 -170°; S2-C3-Si7-C8 60°; C3-Si7-C9-C10 -44°; hydrogen bond N16-H···O6 1.97 Å", "delta_e_kj_per_mol": 0.00}
{"conformer": "2", "shape": "C1-S2-C3-C4 -108°; S2-C3-C4-N5 -74°; C4-N5-O6-H22 178°; S2-C3-Si7-C8 161°; C3-Si7-C9-C10 -158°; hydrogen bond N16-H···N11 2.24 Å", "delta_e_kj_per_mol": 3.73}
{"conformer": "3", "shape": "C1-S2-C3-C4 -60°; S2-C3-C4-N5 146°; C4-N5-O6-H22 -178°; S2-C3-Si7-C8 -58°; C3-Si7-C9-C10 75°", "delta_e_kj_per_mol": 5.31}
{"conformer": "4", "shape": "C1-S2-C3-C4 -69°; S2-C3-C4-N5 144°; C4-N5-O6-H22 -177°; S2-C3-Si7-C8 176°; C3-Si7-C9-C10 -82°; hydrogen bond N16-H···N11 2.29 Å", "delta_e_kj_per_mol": 7.82}
{"conformer": "5", "shape": "C1-S2-C3-C4 71°; S2-C3-C4-N5 142°; C4-N5-O6-H22 179°; S2-C3-Si7-C8 -37°; C3-Si7-C9-C10 -82°; hydrogen bond N16-H···N11 2.23 Å", "delta_e_kj_per_mol": 9.47}